**Conformers of O=C(O)CC/C=C\C(F)F (calculated, isolated molecules, atoms numbered as in the SMILES, hydrogens last, ±0.4 kJ/mol)**

| conformer | shape | energy above the lowest (kJ/mol) |
| --- | --- | --- |
| 1 | O1-C2-O3-H11 -1°; O1-C2-C4-C5 -25°; C2-C4-C5-C6 -72°; C4-C5-C6-C7 111°; C6-C7-C8-F9 105° | 0.0 |
| 2 | O1-C2-O3-H11 0°; O1-C2-C4-C5 9°; C2-C4-C5-C6 66°; C4-C5-C6-C7 110°; C6-C7-C8-F9 122° | 3.8 |
| 3 | O1-C2-O3-H11 -1°; O1-C2-C4-C5 -9°; C2-C4-C5-C6 -66°; C4-C5-C6-C7 -101°; C6-C7-C8-F9 -174° | 4.0 |
| 4 | O1-C2-O3-H11 0°; O1-C2-C4-C5 2°; C2-C4-C5-C6 -177°; C4-C5-C6-C7 -115°; C6-C7-C8-F9 -125° | 4.8 |
| 5 | O1-C2-O3-H11 0°; O1-C2-C4-C5 -2°; C2-C4-C5-C6 177°; C4-C5-C6-C7 102°; C6-C7-C8-F9 -73° | 5.6 |